# Bonds broken and formed (computed, isolated molecules, 298.15 K, bond dissociation enthalpies in kcal/mol, from a machine-learned potential, ±0.5 kcal/mol)

CCC(=O)NC + Cl -> CCC(=O)NCCl + [H][H]: ΔH 14.2 kcal/mol
  broken: C-H in CCC(=O)NC 93.6, Cl-H in Cl 103.0
  formed: C-Cl in CCC(=O)NCCl 78.3, H-H in [H][H] 104.1

CCC(=O)NCBr + ClCl -> O=C(CCl)NCBr + CCl: ΔH -18.6 kcal/mol
  broken: C-C in CCC(=O)NCBr 86.5, Cl-Cl in ClCl 57.8
  formed: C-Cl in O=C(CCl)NCBr 79.3, C-Cl in CCl 83.6